Conformers, calculated (gas phase, atoms numbered as in the SMILES, hydrogens last, ±0.4 kJ/mol)

COCC(C)(C)[C@@H]1CC[C@H](Cc2ccc3ccccc3c2)C[C@@H]1F:

conformer: shape | energy above the lowest (kJ/mol)
1: C1-O2-C3-C4 179°; O2-C3-C4-C5 -65°; C3-C4-C7-C8 166°; C9-C10-C11-C12 61°; C10-C11-C12-C13 67°; C4 on C7 equatorial; C11 on C10 axial; F24 on C23 axial | 0.00
2: C1-O2-C3-C4 -176°; O2-C3-C4-C5 179°; C3-C4-C7-C8 -71°; C9-C10-C11-C12 174°; C10-C11-C12-C13 100°; C4 on C7 equatorial; C11 on C10 axial; F24 on C23 axial | 1.84
3: C1-O2-C3-C4 179°; O2-C3-C4-C5 -65°; C3-C4-C7-C8 -85°; C9-C10-C11-C12 62°; C10-C11-C12-C13 71°; C4 on C7 equatorial; C11 on C10 axial; F24 on C23 axial | 8.00
4: C1-O2-C3-C4 -179°; O2-C3-C4-C5 64°; C3-C4-C7-C8 74°; C9-C10-C11-C12 177°; C10-C11-C12-C13 -73° | 18.85
5: C1-O2-C3-C4 -179°; O2-C3-C4-C5 64°; C3-C4-C7-C8 73°; C9-C10-C11-C12 65°; C10-C11-C12-C13 75° | 19.35

COCC(C)(C)[C@@H]1CC[C@@H]2S[C@@H](N)C[C@@H]2C1:

1: C1-O2-C3-C4 -180°; O2-C3-C4-C5 179°; C3-C4-C7-C8 44°; S11-C12-N13-H35 53°; C4 on C7 equatorial; S11 on C10 axial; C14 on C15 equatorial | 0.00
2: C1-O2-C3-C4 179°; O2-C3-C4-C5 174°; C3-C4-C7-C8 173°; S11-C12-N13-H35 -177°; C4 on C7 equatorial; S11 on C10 axial; C14 on C15 equatorial | 7.22
3: C1-O2-C3-C4 -178°; O2-C3-C4-C5 68°; C3-C4-C7-C8 -49°; S11-C12-N13-H35 -176°; C4 on C7 equatorial; S11 on C10 axial; C14 on C15 equatorial | 7.30
4: C1-O2-C3-C4 116°; O2-C3-C4-C5 176°; C3-C4-C7-C8 -67°; S11-C12-N13-H35 -65°; C4 on C7 equatorial; S11 on C10 axial; C14 on C15 equatorial | 7.47
5: C1-O2-C3-C4 180°; O2-C3-C4-C5 -60°; C3-C4-C7-C8 60°; S11-C12-N13-H35 -176°; C4 on C7 equatorial; S11 on C10 axial; C14 on C15 equatorial | 12.33